Computed geometry (isolated molecules, Å, at the energy minimum)

COC(=O)[C@](N)(C#N)CP(C)C, C7H13N2O2P:

Rotational constants (GHz): 1.014, 0.613, 0.513

25
C7H13N2O2P
O 1.378 1.344 -1.992
H 3.469 -0.176 -2.217
C 1.367 0.717 -0.968
C -1.576 -2.317 0.810
C -2.857 0.089 0.214
C 1.682 1.685 1.228
N -0.295 2.224 -0.097
H 0.607 -0.719 1.307
N 2.463 2.103 1.974
H -2.802 1.100 -0.182
H -1.824 -2.090 1.848
H 2.046 -1.115 -2.715
H 3.221 -1.822 -1.568
O 2.011 -0.427 -0.760
C 2.736 -0.913 -1.901
P -1.302 -0.796 -0.183
C -0.113 0.029 0.976
H -0.538 2.805 0.694
H 0.125 2.803 -0.814
H -2.395 -2.886 0.372
H -0.628 0.415 1.859
H -3.690 -0.428 -0.263
C 0.636 1.185 0.301
H -3.038 0.129 1.290
H -0.683 -2.940 0.785

COC(=O)C[C@](N)(C#N)C1CCC1, C9H14N2O2:

Rotational constants (GHz): 1.660, 0.437, 0.421

27
C9H14N2O2
H -0.192 -1.322 1.346
N 1.408 0.757 1.206
C 1.281 -0.581 -0.804
H -3.777 1.349 2.457
O -2.696 -0.330 1.888
H 2.186 1.257 0.794
O -1.215 1.313 2.258
H -1.259 -0.943 -0.005
H 2.147 1.075 -1.939
H -3.139 0.373 3.791
N -0.516 2.314 -1.232
C 0.614 -1.102 -2.094
H 0.920 1.388 1.831
H -4.489 -0.253 2.803
C 0.501 0.308 0.161
C -0.638 -0.506 0.775
H 0.172 -2.095 -2.071
C -1.519 0.280 1.713
H -0.118 -0.388 -2.473
C -3.581 0.337 2.799
H 3.413 -0.004 -1.307
H 2.562 -1.842 -2.774
C 2.392 0.046 -1.676
H 1.966 -0.540 -3.820
C 1.976 -0.926 -2.804
C -0.085 1.439 -0.609
H 1.685 -1.405 -0.213

COC(=O)C[C@](N)(C#N)CCl, C6H9ClN2O2:

Rotational constants (GHz): 1.595, 0.561, 0.478

20
C6H9ClN2O2
H -1.446 -0.599 -1.040
O 0.624 -1.348 1.352
H -2.506 -0.523 3.092
H -0.022 -1.629 -1.235
C -0.413 -0.745 -0.734
H 2.218 -0.617 -1.579
H -0.953 1.837 -0.440
C 0.144 0.730 -2.586
H -1.281 -1.823 3.053
Cl 2.883 1.625 -1.413
C 0.412 0.491 -1.144
H 0.572 2.426 -0.537
H -0.766 -0.133 3.201
N -0.114 0.918 -3.697
O -1.515 -0.667 1.343
H 2.096 -0.006 0.090
C -0.349 -0.959 0.759
C -1.509 -0.799 2.771
C 1.902 0.212 -0.953
N 0.023 1.608 -0.304

COC(=O)C[C@](N)(C#N)OC, C6H10N2O3:

Rotational constants (GHz): 2.104, 0.643, 0.600

21
C6H10N2O3
H 2.636 -1.734 -1.234
C -0.834 0.171 1.168
N -0.572 0.139 -3.714
C -0.289 0.250 -2.599
H -1.577 0.348 3.663
C 2.166 -0.798 -1.515
H -1.620 -0.792 -0.561
C -1.151 0.154 -0.308
O 0.920 -0.762 -0.843
H 0.913 1.761 0.017
C 0.099 0.350 -1.163
H 2.809 0.028 -1.207
H 1.442 1.835 -1.563
O 0.016 0.842 1.699
N 0.657 1.652 -0.957
H -1.854 0.960 -0.515
O -1.658 -0.640 1.837
H -2.214 -1.321 3.648
H 2.031 -0.775 -2.600
H -0.461 -1.018 3.488
C -1.458 -0.653 3.257

COC(=O)C[C@](N)(C#N)c1ccc(N)cc1, C11H13N3O2:

Rotational constants (GHz): 1.180, 0.256, 0.248

29
C11H13N3O2
H -0.951 -1.247 -3.777
H -1.034 -3.959 -0.467
O -0.689 3.028 2.066
H 2.162 0.274 1.857
H -1.649 -3.545 -3.988
C 0.272 2.120 1.872
H 0.215 0.406 -2.396
C -0.062 -0.545 -1.960
N -1.780 -3.646 -2.995
C -0.110 -2.061 -0.106
H -0.760 0.287 1.622
H -1.190 4.751 2.983
H -1.672 -4.603 -2.705
C 0.895 0.221 0.275
H 0.129 -2.290 0.922
C -0.717 -1.481 -2.747
C -0.221 0.997 0.993
N 2.265 1.940 -1.194
H -0.048 3.737 3.911
C -0.761 -3.001 -0.891
C 1.664 1.185 -0.556
N 1.736 -0.432 1.269
C -1.073 -2.725 -2.223
H 2.471 -0.952 0.805
H 0.529 4.651 2.506
H -0.925 1.398 0.266
C 0.251 -0.821 -0.631
O 1.372 2.199 2.361
C -0.316 4.114 2.927

COC(=O)C[C@](N)(C#N)c1ccc(OC)cc1, C12H14N2O3:

Rotational constants (GHz): 1.115, 0.207, 0.199

31
C12H14N2O3
H -1.696 -1.490 -2.992
O -2.949 -3.269 -1.348
C 1.524 2.415 1.550
C -3.426 -3.269 -2.680
C 0.556 1.392 1.010
H 1.046 5.337 2.787
C -1.946 -2.404 -1.054
C -0.332 -0.689 -1.552
O 2.719 2.277 1.641
C -1.367 -1.529 -1.966
C -1.487 -2.431 0.266
H 2.428 4.883 1.749
H 2.258 4.153 3.355
C 1.956 0.796 -0.908
H 2.852 0.134 1.456
O 0.876 3.517 1.939
C 1.221 0.231 0.254
N 2.105 -0.486 1.164
H 0.007 0.970 1.853
H -2.631 -3.524 -3.383
H 0.118 -0.023 -2.277
C -0.463 -1.593 0.664
H -1.947 -3.121 0.959
H -0.102 -1.628 1.681
H -4.201 -4.026 -2.720
C 1.717 4.538 2.495
C 0.131 -0.710 -0.245
H -3.849 -2.299 -2.947
H -0.165 1.895 0.369
N 2.534 1.234 -1.809
H 2.513 -1.280 0.688